Geometry of CC(=O)Nc1ncccc1C#N, C8H7N3O (calculated, isolated molecules, Å, at the energy minimum):

Rotational constants (GHz): 1.354, 0.797, 0.503

19
C8H7N3O
C -2.4987 1.0849 -0.4612
H -1.4927 1.2846 -2.3471
C -2.3471 0.6288 0.8397
H 1.1521 -0.9280 1.6081
H 2.2562 0.6058 -1.5972
H 1.6738 -0.9646 -2.0794
N -0.7359 -0.8368 3.6105
C -1.4221 0.9437 -1.3226
H 3.4230 -0.7361 -1.7883
H -3.1446 0.7101 1.5638
N -0.2510 0.3984 -0.9825
O 3.1821 -1.3873 0.5865
C -1.1399 0.0570 1.2168
C -0.1001 -0.0411 0.2613
C 2.4223 -0.4610 -1.4734
H -3.4191 1.5356 -0.7962
C 2.2893 -0.8550 -0.0345
N 1.0942 -0.6105 0.6503
C -0.9417 -0.4285 2.5455